Bond lengths and angles, computed (isolated molecules, atoms numbered as in the SMILES, hydrogens last)

CS(=O)(=O)[C@H]1CC[C@@H](Cl)C[C@@H]1N:

{"bond": "C1-S2", "length_angstrom": 1.767}
{"bond": "S2=O3", "length_angstrom": 1.435}
{"bond": "S2=O4", "length_angstrom": 1.439}
{"bond": "S2-C5", "length_angstrom": 1.802}
{"bond": "C5-C6", "length_angstrom": 1.527}
{"bond": "C6-C7", "length_angstrom": 1.524}
{"bond": "C7-C8", "length_angstrom": 1.520}
{"bond": "C8-Cl9", "length_angstrom": 1.803}
{"bond": "C8-C10", "length_angstrom": 1.519}
{"bond": "C10-C11", "length_angstrom": 1.524}
{"bond": "C11-N12", "length_angstrom": 1.463}
{"bond": "C11-C5", "length_angstrom": 1.530}
{"bond": "C1-H13", "length_angstrom": 1.086}
{"bond": "C1-H14", "length_angstrom": 1.088}
{"bond": "C1-H15", "length_angstrom": 1.086}
{"bond": "C5-H16", "length_angstrom": 1.095}
{"bond": "C6-H17", "length_angstrom": 1.091}
{"bond": "C6-H18", "length_angstrom": 1.087}
{"bond": "C7-H19", "length_angstrom": 1.095}
{"bond": "C7-H20", "length_angstrom": 1.089}
{"bond": "C8-H21", "length_angstrom": 1.087}
{"bond": "C10-H22", "length_angstrom": 1.095}
{"bond": "C10-H23", "length_angstrom": 1.091}
{"bond": "C11-H24", "length_angstrom": 1.093}
{"bond": "N12-H25", "length_angstrom": 1.013}
{"bond": "N12-H26", "length_angstrom": 1.012}

{"angle": "C1-S2-O3", "value_degrees": 107.4}
{"angle": "C1-S2-O4", "value_degrees": 108.0}
{"angle": "C1-S2-C5", "value_degrees": 104.1}
{"angle": "O3-S2-O4", "value_degrees": 119.6}
{"angle": "O3-S2-C5", "value_degrees": 108.4}
{"angle": "O4-S2-C5", "value_degrees": 108.2}
{"angle": "S2-C5-C6", "value_degrees": 109.9}
{"angle": "S2-C5-C11", "value_degrees": 111.8}
{"angle": "C6-C5-C11", "value_degrees": 110.6}
{"angle": "C5-C6-C7", "value_degrees": 109.5}
{"angle": "C6-C7-C8", "value_degrees": 112.5}
{"angle": "C7-C8-Cl9", "value_degrees": 109.8}
{"angle": "C7-C8-C10", "value_degrees": 111.9}
{"angle": "Cl9-C8-C10", "value_degrees": 109.7}

CS(=O)(=O)[C@H]1CC[C@H](F)[C@H](C=O)C1:

{"bond": "C1-S2", "length_angstrom": 1.768}
{"bond": "S2=O3", "length_angstrom": 1.439}
{"bond": "S2=O4", "length_angstrom": 1.435}
{"bond": "S2-C5", "length_angstrom": 1.794}
{"bond": "C5-C6", "length_angstrom": 1.532}
{"bond": "C6-C7", "length_angstrom": 1.526}
{"bond": "C7-C8", "length_angstrom": 1.512}
{"bond": "C8-F9", "length_angstrom": 1.402}
{"bond": "C8-C10", "length_angstrom": 1.519}
{"bond": "C10-C11", "length_angstrom": 1.508}
{"bond": "C11=O12", "length_angstrom": 1.206}
{"bond": "C10-C13", "length_angstrom": 1.524}
{"bond": "C13-C5", "length_angstrom": 1.529}
{"bond": "C1-H14", "length_angstrom": 1.086}
{"bond": "C1-H15", "length_angstrom": 1.088}
{"bond": "C1-H16", "length_angstrom": 1.085}
{"bond": "C5-H17", "length_angstrom": 1.092}
{"bond": "C6-H18", "length_angstrom": 1.091}
{"bond": "C6-H19", "length_angstrom": 1.088}
{"bond": "C7-H20", "length_angstrom": 1.091}
{"bond": "C7-H21", "length_angstrom": 1.089}
{"bond": "C8-H22", "length_angstrom": 1.091}
{"bond": "C10-H23", "length_angstrom": 1.095}
{"bond": "C11-H24", "length_angstrom": 1.106}
{"bond": "C13-H25", "length_angstrom": 1.091}
{"bond": "C13-H26", "length_angstrom": 1.089}

{"angle": "C1-S2-O3", "value_degrees": 107.6}
{"angle": "C1-S2-O4", "value_degrees": 107.6}
{"angle": "C1-S2-C5", "value_degrees": 104.2}
{"angle": "O3-S2-O4", "value_degrees": 119.3}
{"angle": "O3-S2-C5", "value_degrees": 109.6}
{"angle": "O4-S2-C5", "value_degrees": 107.5}
{"angle": "S2-C5-C6", "value_degrees": 109.7}
{"angle": "S2-C5-C13", "value_degrees": 113.3}
{"angle": "C6-C5-C13", "value_degrees": 112.0}
{"angle": "C5-C6-C7", "value_degrees": 112.9}
{"angle": "C6-C7-C8", "value_degrees": 111.3}
{"angle": "C7-C8-F9", "value_degrees": 108.7}
{"angle": "C7-C8-C10", "value_degrees": 112.1}
{"angle": "F9-C8-C10", "value_degrees": 107.9}

CS(=O)(=O)[C@H]1CC[C@@H](F)[C@H](C=O)C1:

{"bond": "C1-S2", "length_angstrom": 1.767}
{"bond": "S2=O3", "length_angstrom": 1.436}
{"bond": "S2=O4", "length_angstrom": 1.435}
{"bond": "S2-C5", "length_angstrom": 1.786}
{"bond": "C5-C6", "length_angstrom": 1.528}
{"bond": "C6-C7", "length_angstrom": 1.525}
{"bond": "C7-C8", "length_angstrom": 1.514}
{"bond": "C8-F9", "length_angstrom": 1.393}
{"bond": "C8-C10", "length_angstrom": 1.525}
{"bond": "C10-C11", "length_angstrom": 1.510}
{"bond": "C11=O12", "length_angstrom": 1.207}
{"bond": "C10-C13", "length_angstrom": 1.525}
{"bond": "C13-C5", "length_angstrom": 1.526}
{"bond": "C1-H14", "length_angstrom": 1.087}
{"bond": "C1-H15", "length_angstrom": 1.085}
{"bond": "C1-H16", "length_angstrom": 1.086}
{"bond": "C5-H17", "length_angstrom": 1.092}
{"bond": "C6-H18", "length_angstrom": 1.091}
{"bond": "C6-H19", "length_angstrom": 1.088}
{"bond": "C7-H20", "length_angstrom": 1.089}
{"bond": "C7-H21", "length_angstrom": 1.094}
{"bond": "C8-H22", "length_angstrom": 1.092}
{"bond": "C10-H23", "length_angstrom": 1.096}
{"bond": "C11-H24", "length_angstrom": 1.106}
{"bond": "C13-H25", "length_angstrom": 1.089}
{"bond": "C13-H26", "length_angstrom": 1.090}

{"angle": "C1-S2-O3", "value_degrees": 108.1}
{"angle": "C1-S2-O4", "value_degrees": 107.5}
{"angle": "C1-S2-C5", "value_degrees": 104.3}
{"angle": "O3-S2-O4", "value_degrees": 119.9}
{"angle": "O3-S2-C5", "value_degrees": 108.5}
{"angle": "O4-S2-C5", "value_degrees": 107.5}
{"angle": "S2-C5-C6", "value_degrees": 108.2}
{"angle": "S2-C5-C13", "value_degrees": 111.6}
{"angle": "C6-C5-C13", "value_degrees": 111.1}
{"angle": "C5-C6-C7", "value_degrees": 109.6}
{"angle": "C6-C7-C8", "value_degrees": 112.0}
{"angle": "C7-C8-F9", "value_degrees": 108.8}
{"angle": "C7-C8-C10", "value_degrees": 112.7}
{"angle": "F9-C8-C10", "value_degrees": 107.7}